Geometry, computed (gas phase, Å, at the energy minimum)

24
C7H11N3O3
C 0.06 -0.31 0.51
H 1.44 -3.04 0.48
C -1.42 0.32 -1.48
C 1.54 -1.37 1.79
O -1.24 1.65 0.50
C -0.49 0.14 -3.63
H -1.65 -0.75 -1.55
H 1.48 -0.05 4.22
O 0.87 0.90 2.48
H -0.56 -0.96 -3.63
N -2.58 1.08 -1.84
O -0.32 0.62 -2.31
H 2.79 0.63 3.22
N 1.14 -2.11 0.72
H -2.57 1.96 -1.34
H 2.26 -1.73 2.50
H -3.42 0.59 -1.58
N 0.26 -1.50 -0.06
H 1.70 1.71 4.12
C 0.84 -0.18 1.68
H -1.39 0.55 -4.08
H 0.38 0.44 -4.19
C 1.76 0.78 3.57
C -0.89 0.64 -0.08
SMILES: COc1c[nH]nc1C(=O)[C@@H](N)OC

25
C7H15NOS
H 3.02 -0.45 1.66
C 0.66 0.48 -1.36
H -0.19 -2.93 0.51
N 1.17 0.05 -0.08
H -0.96 1.59 -0.51
H 0.51 2.53 -0.75
H -1.36 -0.18 1.98
C 2.14 -0.56 2.28
C -0.13 1.77 -1.21
C -0.68 2.26 -2.54
H -0.07 -2.25 -1.12
H 0.13 2.43 -3.26
H -1.87 -1.84 2.34
O 1.19 -1.42 1.66
H 1.52 0.67 -2.01
H 2.38 -1.03 3.23
H -1.36 1.53 -2.97
H -1.22 3.20 -2.43
H 0.03 -0.26 -1.85
C -0.26 -2.01 -0.07
S -1.96 -1.39 -0.02
H 1.71 0.43 2.44
C -2.06 -0.97 1.73
H -3.08 -0.62 1.90
C 0.75 -1.02 0.44
SMILES: CCC/N=C(\CSC)OC

46
C18H25NSSi
C -0.35 0.05 -2.18
S 1.30 0.37 -1.49
H 1.49 3.28 -0.68
H -1.77 -1.61 -2.00
H -0.76 -3.48 2.33
H -1.44 1.62 0.63
C -2.38 3.87 -1.31
H -2.83 1.68 -3.03
C 0.71 -0.52 1.07
H -1.21 -0.49 -4.18
C 2.61 -3.72 4.24
H -3.17 3.67 -2.03
H 0.69 3.05 -3.75
H -0.47 -1.66 -0.80
C 1.15 -2.55 2.70
H 3.10 -1.87 3.26
C 0.49 3.69 -0.53
H 0.89 1.49 0.60
H 4.57 -3.27 4.56
H -0.31 -5.38 3.85
H -2.22 4.95 -1.29
H -0.61 1.18 -4.08
C -1.11 0.82 -0.04
H -1.64 -0.09 0.24
C 0.91 -1.45 1.82
C 0.18 -3.55 2.86
C -2.26 0.84 -2.65
C 2.36 -2.64 3.39
C 1.64 -4.70 4.40
C 0.43 -4.61 3.72
H -1.00 3.33 -4.20
C -0.24 3.53 -3.44
C 0.44 0.59 0.18
C -0.71 -1.40 -1.83
H 0.54 4.77 -0.71
H 0.20 3.56 0.51
H -2.95 0.03 -2.42
H 1.82 -5.53 5.07
H 4.07 -4.70 5.25
N 3.80 -3.77 4.98
H -0.07 4.61 -3.43
C -1.21 1.14 -1.52
H -0.12 -2.05 -2.47
Si -0.77 3.00 -1.73
H -2.74 3.57 -0.33
C -1.05 0.36 -3.52
SMILES: C[C@@]12CC[C@@]1([Si](C)(C)C)C[C@@H](C#Cc1cccc(N)c1)S2

46
C18H25NSSi
H 4.37 0.61 -0.49
H -4.39 -0.84 -1.98
H -7.36 -2.64 -1.08
H 2.82 2.11 -3.42
H 0.71 -1.70 0.53
H -0.29 -0.59 1.46
H 1.24 2.56 -2.79
C -3.00 -2.40 0.70
H 0.33 2.92 -0.67
S 1.49 -0.13 -1.99
C 0.49 1.91 -0.28
C 2.28 2.41 -2.52
H 3.86 -1.30 0.60
C -3.12 -1.54 -0.39
H -0.31 1.45 -2.26
H -6.08 -3.84 0.57
H 0.88 -1.62 2.29
C 1.96 1.59 -0.07
H 3.72 2.42 1.13
H 1.78 0.62 3.75
C -2.03 -0.69 -0.75
H 4.54 -0.00 1.59
C 1.83 1.28 2.88
H -2.09 -2.42 1.27
H 4.63 1.94 -1.64
H 2.69 3.36 -2.19
Si 2.05 0.26 1.32
H 3.20 3.46 -0.21
C -1.09 0.02 -1.02
H -0.14 1.80 0.60
H 0.90 1.85 2.85
C 2.49 1.30 -1.48
C 0.70 -1.03 1.38
N -6.54 -2.35 -1.57
H 2.65 1.99 3.05
H -3.99 -3.89 1.88
H 3.62 -1.31 2.34
C 3.27 2.43 0.13
C -4.31 -1.51 -1.13
C -4.07 -3.22 1.04
C -5.38 -2.33 -0.79
H -6.70 -1.50 -2.09
C 3.68 -0.66 1.46
C 0.02 0.88 -1.39
C 3.93 1.50 -0.94
C -5.25 -3.19 0.31
SMILES: C[C@@]12CC[C@@]1([Si](C)(C)C)C[C@H](C#Cc1cccc(N)c1)S2

34
C13H19ClSi
C 1.46 -0.12 -3.53
H 1.37 2.31 1.92
C 0.31 -1.16 -1.21
H -1.66 1.33 3.36
C -0.37 -1.67 0.03
H 1.33 0.69 2.60
C -0.74 -1.57 2.14
C -1.17 -0.67 0.94
H -1.53 -1.12 -2.33
Cl 2.18 0.54 -4.96
H 2.30 -1.11 -0.42
H 0.67 -3.16 1.36
H -0.12 1.72 -1.25
H 1.31 -1.51 1.42
H -1.48 -2.34 2.35
H -1.83 1.97 -0.89
C 2.26 -0.38 -2.42
C -0.46 -0.91 -2.35
H 3.32 -0.18 -2.46
C 1.15 1.26 1.69
Si -0.62 1.12 1.11
H -0.50 -0.18 -4.38
C 1.67 -0.90 -1.27
C 0.10 -0.38 -3.50
H -2.25 -0.66 0.74
H 1.86 0.94 0.93
H -2.78 1.83 2.09
C 0.41 -2.11 1.27
H -1.48 2.91 2.60
C -1.74 1.86 2.41
H -1.05 -2.47 -0.26
H -0.48 -1.07 3.08
C -0.82 2.07 -0.49
H -0.63 3.13 -0.32
SMILES: C[Si](C)(C)[C@@H]1CC[C@@H]1c1ccc(Cl)cc1

24
C9H11NO3
C -2.71 -1.66 -1.45
C -1.91 -0.50 0.87
H 3.04 0.39 -0.84
H 2.48 1.27 2.10
H -0.63 -1.82 -1.96
H 4.14 0.88 1.38
C 0.54 -0.66 0.24
O 0.68 1.02 -1.52
C 3.11 1.17 1.22
C -3.24 -0.71 0.55
H -0.27 0.99 -1.62
H -4.02 -0.41 1.24
C -0.92 -0.90 -0.04
N -3.66 -1.28 -0.59
H 0.75 -0.79 1.30
H 1.14 -1.37 -0.33
H -1.64 -0.02 1.80
O 0.34 1.65 0.68
C -1.35 -1.49 -1.22
O 2.93 2.21 0.24
C 2.48 0.89 -0.06
H 0.79 2.50 0.56
C 0.98 0.75 -0.17
H -3.05 -2.12 -2.37
SMILES: OC(O)(Cc1ccncc1)[C@@H]1CO1